# Geometry (calculated, gas phase, Å, at the energy minimum)

33
C9H20N2O2
C 1.261 -1.771 -0.115
H 0.512 -2.914 -1.802
H 2.235 -2.544 -1.880
H -1.317 2.804 -2.394
H 2.071 0.214 -0.444
H 0.111 2.289 -0.572
H -2.231 0.571 0.305
H -1.390 1.181 -2.261
N -0.244 -0.811 1.649
H -1.202 3.299 1.298
C 1.593 -2.999 0.727
C 1.261 -2.147 -1.594
C -0.144 -1.302 0.272
H 1.044 -1.281 -2.217
C -1.603 3.253 0.286
H -3.280 2.781 -0.481
H -0.835 -2.143 0.140
H 0.868 -3.798 0.557
H 2.579 -3.382 0.460
H 0.494 1.159 1.532
N -1.633 2.048 -1.800
H 2.297 -0.404 1.204
H 3.284 -1.028 -0.120
O -0.540 -0.228 -0.586
O -3.001 3.086 0.391
H 1.591 -2.752 1.788
C -0.463 0.634 1.545
H -1.057 -1.226 2.082
H -1.053 0.994 2.384
C 2.288 -0.675 0.149
H -1.361 4.199 -0.212
C -0.970 2.110 -0.496
C -1.162 0.783 0.204
SMILES: CC(C)(C)[C@H]1NC[C@@H]([C@@H](N)CO)O1